A relaxed molecule: computed positions (Å); atoms in the order of the SMILES, hydrogens last

C/C(=C/CF)CC#N:

atom x y z
C1 0.575 -1.777 0.496
C2 0.238 -0.382 0.074
C3 0.608 0.121 -1.108
C4 0.300 1.508 -1.570
F5 1.093 2.440 -0.896
C6 -0.513 0.445 1.091
C7 -1.805 -0.160 1.428
N8 -2.818 -0.659 1.676
H9 1.179 -1.767 1.405
H10 -0.333 -2.338 0.720
H11 1.125 -2.300 -0.282
H12 1.189 -0.506 -1.773
H13 -0.737 1.783 -1.385
H14 0.506 1.621 -2.632
H15 0.074 0.509 2.009
H16 -0.679 1.463 0.749